Tautomers, computed (isolated molecules, 298.15 K, ±3 kJ/mol)

tautomer A	tautomer B	ΔH (A to B) (kJ/mol)	ΔG (A to B) (kJ/mol)	B at equilibrium (%)
C#Cc1ccc2nc(NC(C)=O)[nH]c2c1	C#Cc1ccc2nc(N=C(C)O)[nH]c2c1	17.8	21.3	<1
C#Cc1ccc2nc(NC(C)=O)[nH]c2c1	C#Cc1ccc2[nH]c(NC(=C)O)nc2c1	107.4	107.9	<1
C#Cc1ccc2nc(NC(C)=O)[nH]c2c1	C#Cc1ccc2[nH]c(=NC(=C)O)[nH]c2c1	120.6	122.2	<1
C#Cc1ccc2nc(NC(C)=O)[nH]c2c1	C#Cc1ccc2[nH]c(=NC(C)=O)[nH]c2c1	16.2	17.1	<1
C#Cc1ccc2nc([N+](=O)[O-])[nH]c2c1	C#Cc1ccc2[nH]c([N+](=O)[O-])nc2c1	0.7	0.7	43